# Conformers of C#CC[C@@H](/C=C/N)OC=C (computed, isolated molecules, atoms numbered as in the SMILES, hydrogens last, ±0.004 eV)

conformer,shape,ΔE (eV)
1,C2-C3-C4-C5 72°; C3-C4-C5-C6 -117°; C5-C6-N7-H17 19°; C3-C4-O8-C9 79°; C4-O8-C9-C10 0°,0.000
2,C2-C3-C4-C5 66°; C3-C4-C5-C6 -122°; C5-C6-N7-H17 -19°; C3-C4-O8-C9 173°; C4-O8-C9-C10 -172°,0.006
3,C2-C3-C4-C5 61°; C3-C4-C5-C6 111°; C5-C6-N7-H17 -147°; C3-C4-O8-C9 156°; C4-O8-C9-C10 8°,0.007
4,C2-C3-C4-C5 175°; C3-C4-C5-C6 -116°; C5-C6-N7-H17 149°; C3-C4-O8-C9 159°; C4-O8-C9-C10 1°,0.008
5,C2-C3-C4-C5 73°; C3-C4-C5-C6 -2°; C5-C6-N7-H17 149°; C3-C4-O8-C9 80°; C4-O8-C9-C10 -1°,0.037